## Geometry, computed (isolated molecules, Å, at the energy minimum)

17
C6H7NO3
H 1.6759 -2.8508 -1.1917
H -0.3692 2.7226 0.6872
O 1.9557 -0.4256 -0.4027
H 0.9355 1.5240 0.8360
O -1.1565 -0.5896 -1.9276
N 0.9115 -2.2225 -1.3536
O -0.2779 2.2023 -1.7913
H -2.0576 0.9214 1.2800
C -0.1082 1.6737 0.5554
C 1.0111 -0.9403 -0.9718
H -1.2002 -0.8702 2.6723
C -0.5271 -0.2289 2.1223
C -0.2249 -0.1110 -1.3290
C -0.9885 0.7623 1.3609
H 0.5351 -0.4150 2.2142
C -0.2003 1.3714 -0.9213
H 0.0856 -2.5237 -1.8395

Structure: C=CCC(=O)C(=O)C(N)=O

41
C15H18F2N4SSi
C -0.0769 -1.8506 1.9197
H -3.4415 -1.4363 2.0545
H -0.2078 0.5666 0.6399
C -0.0341 -1.3144 -1.7494
C -1.4295 -2.1015 1.7021
C 1.5384 1.0416 -2.9049
C 1.7914 -0.4077 2.8096
H 3.2988 0.9381 2.1109
C 0.5478 1.0494 0.0140
H 2.6845 1.2113 -0.1074
H 1.7202 2.1158 -2.8454
N 0.6925 -3.3872 -1.4305
H -2.4361 -0.2131 -3.4731
C 0.3706 2.4884 0.1587
C -2.1292 0.8296 -3.4930
C 2.2288 0.7903 1.9571
H 2.0144 -0.1916 3.8562
H -2.2093 1.1056 -1.3985
H 2.1181 -0.4231 0.1711
F -1.2487 0.9830 -4.5299
C -1.9941 -0.1496 2.9876
C -1.5089 1.3088 -2.2120
H -1.3928 2.3941 -2.2744
C -2.3916 -1.2461 2.2264
H -0.3419 0.9559 3.7885
N 1.0255 -2.1352 -1.4286
N -1.1825 -1.9310 -2.0044
Si 0.1529 0.5666 -1.7742
F -3.2208 1.5805 -3.8034
S -0.9045 -3.5157 -1.8325
C 1.9634 0.6196 0.4586
C 0.3325 -0.7433 2.6619
H -2.7358 0.5137 3.4103
C -0.6439 0.0947 3.2053
H 2.4542 0.5198 -2.6273
H 0.6688 -2.5150 1.5007
H 1.7385 1.7005 2.3122
N 0.2378 3.6375 0.2251
H -1.7314 -2.9671 1.1280
H 1.2947 0.7949 -3.9369
H 2.3875 -1.2777 2.5277

Structure: C[Si@@](CC(F)F)(c1nnsn1)[C@H](C#N)CCCc1ccccc1